# Conformers of C=C[C@]12CCC[C@@H]1NCC[C@]2(CCN1CCCO[C@H]1F)NN (computed, gas phase, atoms numbered as in the SMILES, hydrogens last, machine-learned potential, ±0.004 eV)

conformer: shape | energy above the lowest (eV)
- 1: C1-C2-C3-C4 -12°; C10-C11-C12-C13 -48°; C11-C12-C13-N14 -170°; C12-C13-N14-C15 69°; C10-C11-N21-N22 175° | 0.000
- 2: C1-C2-C3-C4 -9°; C10-C11-C12-C13 -60°; C11-C12-C13-N14 -169°; C12-C13-N14-C15 173°; C10-C11-N21-N22 171° | 0.063
- 3: C1-C2-C3-C4 -12°; C10-C11-C12-C13 -42°; C11-C12-C13-N14 -63°; C12-C13-N14-C15 156°; C10-C11-N21-N22 -39°; hydrogen bond N21-H···N14 2.18 Å | 0.083
- 4: C1-C2-C3-C4 -14°; C10-C11-C12-C13 -55°; C11-C12-C13-N14 -97°; C12-C13-N14-C15 158°; C10-C11-N21-N22 63°; hydrogen bond N22-H···N14 2.15 Å | 0.156
- 5: C1-C2-C3-C4 -24°; C10-C11-C12-C13 55°; C11-C12-C13-N14 -173°; C12-C13-N14-C15 72°; C10-C11-N21-N22 51° | 0.190